Dissociation curves of S[C@@H]1C=CCC1 and formamide (NC=O), S···H (calculated, isolated molecules, molecules kept rigid in the shapes that they have in contact, zero with the same shapes far apart, machine-learned potential, ±0.1 kcal/mol)

| distance (Å) | interaction energy (kcal/mol) |
| --- | --- |
| 2.23 | -4.4 |
| 2.43 | -6.6 |
| 2.63 | -7.2 |
| 2.83 | -6.8 |
| 3.03 | -6.1 |
| 3.33 | -4.9 |
| 3.63 | -3.7 |
| 4.13 | -2.3 |
| 4.63 | -1.4 |
| 5.63 | -0.6 |
| 6.63 | -0.3 |
| 8.63 | -0.1 |